# Calculated enthalpies of isomers of C6H9ClO2 (gas phase, 298.15 K, from a machine-learned potential, ±0.8 kJ/mol)

isomer	enthalpy above the lowest of these (kJ/mol)
O=C(/C=C/CCO)CCl	0.0
O=C(/C=C\CCO)CCl	0.5